Calculated positions (bohr), a relaxed molecule. Atoms in no particular order

11
C3H4O4
O -0.778 -0.439 3.203
H 0.889 -0.847 -3.927
C 2.173 0.247 -2.712
H 2.407 1.945 0.973
C 0.970 1.450 -0.404
H 0.022 3.173 -1.035
O -2.675 -1.288 -0.480
O 4.377 0.501 -3.204
H -3.631 -2.483 2.672
O -2.727 -2.031 4.223
C -1.030 -0.227 0.690

Bonds of each atom but hydrogen, with their lengths:
O1: O10 2.715, C11 2.534
C3: H2 2.079, C5 2.867, O8 2.272
C5: C3 2.867, H4 2.051, H6 2.065, C11 2.830
O7: C11 2.280
O8: C3 2.272
O10: O1 2.715, H9 1.851
C11: O1 2.534, C5 2.830, O7 2.280

Double bonds: C3=O8, O7=C11

SMILES: O=CCC(=O)OO

Atoms in the order of the SMILES: O8, C3, C5, C11, O7, O1, O10